**Calculated conformers of COc1ccc(CC[C@H](Cl)C(C)=O)cc1 (gas phase, atoms numbered as in the SMILES, hydrogens last, ±0.1 kcal/mol)**

| conformer | shape | energy above the lowest (kcal/mol) |
| --- | --- | --- |
| 1 | C1-O2-C3-C4 -178°; C5-C6-C7-C8 -70°; C6-C7-C8-C9 -57°; C7-C8-C9-Cl10 -64°; C8-C9-C11-C12 -172° | 0.00 |
| 2 | C1-O2-C3-C4 -1°; C5-C6-C7-C8 -108°; C6-C7-C8-C9 49°; C7-C8-C9-Cl10 -179°; C8-C9-C11-C12 -162° | 0.03 |
| 3 | C1-O2-C3-C4 180°; C5-C6-C7-C8 -106°; C6-C7-C8-C9 50°; C7-C8-C9-Cl10 -178°; C8-C9-C11-C12 -162° | 0.10 |
| 4 | C1-O2-C3-C4 2°; C5-C6-C7-C8 -77°; C6-C7-C8-C9 -59°; C7-C8-C9-Cl10 -63°; C8-C9-C11-C12 92° | 0.16 |
| 5 | C1-O2-C3-C4 0°; C5-C6-C7-C8 -122°; C6-C7-C8-C9 54°; C7-C8-C9-Cl10 48°; C8-C9-C11-C12 125° | 0.23 |